**Proton affinities, calculated (gas phase, 298.15 K, ±2 kJ/mol)**

C=CC(S)NC(=O)c1ccccc1:

ion formed: atom | proton affinity (kJ/mol)
C=CC(S)NC(=[OH+])c1ccccc1: O | 898.1

COCCC(=N)O:

COCCC(=[NH2+])O: N | 970.4